## Calculated bond dissociation enthalpy by substituent (gas phase, 298.15 K, machine-learned potential, ±0.5 kcal/mol)

substituent: molecule | product | bond dissociation enthalpy (kcal/mol)
4-aminophenyl: CC(=O)OC(CN)Cc1ccc(N)cc1 | CC(=O)OC([CH]c1ccc(N)cc1)CN + [H] | 88.3
isopropenyl: C=C(C)CC(CN)OC(C)=O | C=C(C)[CH]C(CN)OC(C)=O + [H] | 89.2
ethynyl: C#CCC(CN)OC(C)=O | C#C[CH]C(CN)OC(C)=O + [H] | 90.0
acetamido: CC(=O)NCC(CN)OC(C)=O | CC(=O)N[CH]C(CN)OC(C)=O + [H] | 92.2
trimethylsilyl: CC(=O)OC(CN)C[Si](C)(C)C | CC(=O)OC([CH][Si](C)(C)C)CN + [H] | 97.8
aminomethyl: CC(=O)OC(CN)CCN | CC(=O)OC([CH]CN)CN + [H] | 99.7
H: CC(=O)OC(C)CN | [CH2]C(CN)OC(C)=O + [H] | 103.6

methyl: Cc1cncc(C=O)c1 | Cc1[c]c(C=O)cnc1 + [H] | 113.1
H: O=Cc1cccnc1 | O=Cc1[c]ccnc1 + [H] | 113.2
cyclopropyl: O=Cc1cncc(C2CC2)c1 | O=Cc1[c]c(C2CC2)cnc1 + [H] | 113.8
methylthio: CSc1cncc(C=O)c1 | CSc1[c]c(C=O)cnc1 + [H] | 114.0
carboxy: O=Cc1cncc(C(=O)O)c1 | O=Cc1[c]c(C(=O)O)cnc1 + [H] | 114.2
methoxycarbonyl: COC(=O)c1cncc(C=O)c1 | COC(=O)c1[c]c(C=O)cnc1 + [H] | 114.2
hydroxy: O=Cc1cncc(O)c1 | O=Cc1[c]c(O)cnc1 + [H] | 114.8
chloro: O=Cc1cncc(Cl)c1 | O=Cc1[c]c(Cl)cnc1 + [H] | 116.3

amino: CC(CN)C[N+](=O)[O-] | C[CH]C[N+](=O)[O-] + [CH2]N | 82.3
mercapto: CC(CS)C[N+](=O)[O-] | C[CH]C[N+](=O)[O-] + [CH2]S | 82.9
cyclopropyl: CC(CC1CC1)C[N+](=O)[O-] | C[CH]C[N+](=O)[O-] + [CH2]C1CC1 | 85.7
isopropyl: CC(C)CC(C)C[N+](=O)[O-] | [CH2]C(C)C + C[CH]C[N+](=O)[O-] | 88.0
hydroxymethyl: CC(CCO)C[N+](=O)[O-] | C[CH]C[N+](=O)[O-] + [CH2]CO | 88.7
H: CC(C)C[N+](=O)[O-] | [CH3] + C[CH]C[N+](=O)[O-] | 88.9
trifluoromethyl: CC(C[N+](=O)[O-])CC(F)(F)F | C[CH]C[N+](=O)[O-] + [CH2]C(F)(F)F | 89.7
fluoro: CC(CF)C[N+](=O)[O-] | C[CH]C[N+](=O)[O-] + [CH2]F | 90.3